A distorted molecule: calculated positions (Å), relaxed positions (Å), forces (eV/Å, ±0.009) and work on the way back, half of force times distance (eV); atoms in the order of the SMILES, hydrogens last

COc1ccc(/C=C(/F)C2CC2)cc1

atom,x (Å),y (Å),z (Å),x0 (Å),y0 (Å),z0 (Å),Fx (eV/Å),Fy (eV/Å),Fz (eV/Å),work (eV)
C1,1.724,-4.117,-1.301,1.717,-4.097,-1.290,-0.479,1.168,0.302,0.015
O2,0.486,-3.961,-0.580,0.489,-3.970,-0.601,0.239,-0.337,-0.375,0.006
C3,-0.058,-2.705,-0.467,-0.003,-2.712,-0.452,1.638,-1.337,-0.368,0.047
C4,-1.238,-2.644,0.234,-1.212,-2.608,0.240,0.161,1.028,-0.282,0.020
C5,-1.797,-1.423,0.444,-1.790,-1.369,0.443,0.454,3.570,-0.433,0.098
C6,-1.187,-0.168,-0.015,-1.185,-0.194,-0.027,1.083,-3.774,-0.724,0.054
C7,-1.843,1.091,0.215,-1.841,1.100,0.202,0.347,0.828,-0.048,0.004
C8,-1.223,2.244,0.497,-1.226,2.241,0.514,-0.444,0.063,0.240,0.003
F9,-2.044,3.326,0.660,-1.991,3.355,0.629,0.455,-0.083,-0.135,0.013
C10,0.198,2.535,0.768,0.191,2.503,0.784,-0.496,-1.464,0.022,0.025
C11,0.555,3.669,1.659,0.575,3.662,1.670,1.354,-0.061,0.511,0.017
C12,0.852,3.735,0.189,0.844,3.734,0.199,0.184,0.750,-0.524,-0.004
C13,0.034,-0.358,-0.768,0.006,-0.322,-0.737,-2.712,1.783,1.759,0.097
C14,0.590,-1.586,-0.956,0.605,-1.563,-0.947,0.343,-0.329,-0.334,-0.003
H15,1.957,-5.175,-1.306,1.945,-5.157,-1.305,-0.083,0.041,0.044,0.001
H16,2.512,-3.535,-0.783,2.514,-3.559,-0.775,-0.225,-0.426,-0.305,0.004
H17,1.615,-3.725,-2.330,1.635,-3.729,-2.314,0.086,-0.313,0.394,0.005
H18,-1.690,-3.497,0.622,-1.679,-3.511,0.607,-0.511,-1.390,0.436,0.004
H19,-2.692,-1.261,1.002,-2.726,-1.302,0.982,-0.557,-0.442,0.305,0.015
H20,-2.915,1.148,0.114,-2.921,1.138,0.125,-0.177,-0.089,0.128,0.002
H21,0.802,1.628,0.852,0.797,1.615,0.857,-0.252,0.367,-0.026,-0.002
H22,1.417,3.509,2.333,1.411,3.506,2.335,-0.743,0.157,-0.416,0.002
H23,-0.233,4.283,2.023,-0.224,4.272,2.059,-0.361,0.283,0.246,0.001
H24,0.183,4.392,-0.384,0.214,4.385,-0.386,0.658,-0.321,0.143,0.011
H25,1.897,3.621,-0.129,1.862,3.637,-0.145,-0.690,0.235,0.023,0.014
H26,0.441,0.561,-1.117,0.469,0.559,-1.162,0.718,0.270,-0.573,0.023
H27,1.518,-1.647,-1.500,1.526,-1.615,-1.506,0.007,-0.179,-0.009,-0.003

Sum of the work: 0.469 eV. Energy above the relaxed shape: 0.473 eV